Computed geometry and vibrations (gas phase, Å, at the energy minimum):

C=CCNC(=S)NS(C)(=O)=O, C5H10N2O2S2

21
C5H10N2O2S2
H 1.187 0.041 2.885
S 0.585 -0.089 -2.551
H -0.974 -1.719 -3.199
N -0.066 0.084 0.400
H 0.086 0.907 -0.167
C 0.512 -1.052 0.002
O 1.446 -0.434 -3.628
H -1.091 -0.713 1.998
C -1.038 -0.676 -2.904
H -1.652 -0.555 -2.015
C -0.665 0.249 1.717
S 0.605 -2.457 0.871
H 0.953 2.120 4.161
H 1.516 -1.884 -1.547
N 1.090 -1.008 -1.276
H -1.467 0.980 1.627
H -1.422 -0.068 -3.718
O 0.467 1.259 -2.091
C 0.218 1.829 3.425
C 0.339 0.698 2.734
H -0.627 2.489 3.277

Vibrational wavenumbers, cm⁻¹: 39, 49, 61, 83, 124, 167, 220, 246, 282, 297, 326, 358, 373, 454, 519, 537, 572, 593, 629, 656, 680, 771, 808, 889, 928, 949, 970, 985, 989, 1024, 1107, 1155, 1185, 1213, 1310, 1311, 1318, 1364, 1378, 1430, 1457, 1462, 1469, 1471, 1508, 1590, 1695, 3063, 3064, 3120, 3144, 3168, 3173, 3178, 3240, 3534, 3580
Zero-point energy: 4.418 eV
Entropy at 298.15 K (vibrations below 60 cm^-1 counted as 60): 467.0 J/(mol K)
Rotational constants (GHz): 1.349, 0.494, 0.408

C=CNC(=S)NC(N)=O, C4H7N3OS

16
C4H7N3OS
N 0.307 0.700 0.496
N -1.297 -2.432 -1.734
C -0.908 -1.295 -1.089
H 0.566 -2.397 -0.139
N 0.173 -1.477 -0.248
H -0.578 3.211 0.487
C 0.807 1.787 1.212
O -1.492 -0.233 -1.226
C 0.273 3.005 1.122
H -1.967 -2.287 -2.468
H 0.692 3.816 1.694
S 2.104 -1.040 1.469
C 0.816 -0.538 0.556
H -0.499 0.819 -0.112
H -0.652 -3.191 -1.855
H 1.655 1.552 1.836

Vibrational wavenumbers, cm⁻¹: 71, 93, 109, 141, 191, 238, 330, 344, 391, 422, 472, 586, 609, 633, 688, 694, 763, 801, 833, 879, 988, 1010, 1013, 1114, 1207, 1250, 1315, 1318, 1417, 1444, 1567, 1589, 1640, 1700, 1770, 3163, 3226, 3268, 3428, 3603, 3621, 3729
Zero-point energy: 3.327 eV
Entropy at 298.15 K (vibrations below 60 cm^-1 counted as 60): 405.8 J/(mol K)
Rotational constants (GHz): 1.835, 0.987, 0.642

C=CNC(=S)NC1CCC1, C7H12N2S

22
C7H12N2S
H -1.675 0.642 2.911
S 2.542 2.238 -0.558
N 0.616 1.042 0.783
N 0.576 0.657 -1.464
H -1.374 0.499 0.461
H -0.524 -0.483 -3.628
H 1.103 1.455 1.559
H -0.220 0.072 -1.270
H -0.007 0.074 3.147
C 1.193 1.274 -0.418
C -1.221 -1.476 2.203
C -0.892 0.001 2.515
H -0.656 -1.868 0.038
H -0.945 -2.217 2.947
C -0.503 0.175 1.040
H 1.849 1.378 -2.930
H 0.709 0.248 -4.800
H 0.703 -1.633 1.159
C -0.331 -1.364 0.946
C 0.349 0.136 -3.791
C 0.979 0.755 -2.793
H -2.270 -1.606 1.942

Vibrational wavenumbers, cm⁻¹: 38, 48, 101, 102, 145, 176, 217, 312, 342, 411, 440, 478, 520, 607, 641, 657, 696, 777, 788, 807, 855, 914, 940, 964, 995, 1000, 1015, 1077, 1128, 1183, 1208, 1239, 1253, 1260, 1270, 1273, 1292, 1309, 1312, 1360, 1387, 1442, 1481, 1492, 1515, 1522, 1571, 1706, 3022, 3062, 3066, 3081, 3124, 3134, 3148, 3156, 3225, 3265, 3621, 3636
Zero-point energy: 5.071 eV
Entropy at 298.15 K (vibrations below 60 cm^-1 counted as 60): 434.2 J/(mol K)
Rotational constants (GHz): 1.660, 0.679, 0.506